**Calculated conformers (gas phase, atoms numbered as in the SMILES, hydrogens last, ±0.1 kcal/mol)**

Nc1ccc(/N=C\C2CCCC2)c([N+](=O)[O-])c1

{"conformer": "1", "shape": "H18-N1-C2-C3 157°; C4-C5-N6-C7 89°; N6-C7-C8-C9 -117°; C5-C13-N14-O15 -145°", "delta_e_kcal_per_mol": 0.00}
{"conformer": "2", "shape": "H18-N1-C2-C3 -28°; C4-C5-N6-C7 -95°; N6-C7-C8-C9 -125°; C5-C13-N14-O15 146°", "delta_e_kcal_per_mol": 0.07}
{"conformer": "3", "shape": "H18-N1-C2-C3 29°; C4-C5-N6-C7 -93°; N6-C7-C8-C9 118°; C5-C13-N14-O15 -35°", "delta_e_kcal_per_mol": 0.26}

F[C@H]1CCN[C@H]2CCN[C@@H]2N1

{"conformer": "1", "shape": "differs in other angles", "delta_e_kcal_per_mol": 0.00}
{"conformer": "2", "shape": "differs in other angles", "delta_e_kcal_per_mol": 0.10}
{"conformer": "3", "shape": "differs in other angles", "delta_e_kcal_per_mol": 2.73}

C=C(CCl)CO/C=C/C#N

{"conformer": "1", "shape": "C1-C2-C3-Cl4 -117°; C1-C2-C5-O6 -125°; C2-C5-O6-C7 -178°; C5-O6-C7-C8 -1°", "delta_e_kcal_per_mol": 0.00}
{"conformer": "2", "shape": "C1-C2-C3-Cl4 112°; C1-C2-C5-O6 -11°; C2-C5-O6-C7 -80°; C5-O6-C7-C8 5°", "delta_e_kcal_per_mol": 0.38}
{"conformer": "3", "shape": "C1-C2-C3-Cl4 -116°; C1-C2-C5-O6 -137°; C2-C5-O6-C7 75°; C5-O6-C7-C8 -1°", "delta_e_kcal_per_mol": 0.55}
{"conformer": "4", "shape": "C1-C2-C3-Cl4 -114°; C1-C2-C5-O6 -121°; C2-C5-O6-C7 70°; C5-O6-C7-C8 -174°", "delta_e_kcal_per_mol": 1.04}
{"conformer": "5", "shape": "C1-C2-C3-Cl4 115°; C1-C2-C5-O6 -6°; C2-C5-O6-C7 -80°; C5-O6-C7-C8 174°", "delta_e_kcal_per_mol": 1.55}

C=C(CCl)CO/C=C\C#N

{"conformer": "1", "shape": "C1-C2-C3-Cl4 -120°; C1-C2-C5-O6 -11°; C2-C5-O6-C7 -79°; C5-O6-C7-C8 1°", "delta_e_kcal_per_mol": 0.00}
{"conformer": "2", "shape": "C1-C2-C3-Cl4 -118°; C1-C2-C5-O6 -128°; C2-C5-O6-C7 -174°; C5-O6-C7-C8 -5°", "delta_e_kcal_per_mol": 0.92}
{"conformer": "3", "shape": "C1-C2-C3-Cl4 114°; C1-C2-C5-O6 131°; C2-C5-O6-C7 -79°; C5-O6-C7-C8 -12°", "delta_e_kcal_per_mol": 1.02}
{"conformer": "4", "shape": "C1-C2-C3-Cl4 -119°; C1-C2-C5-O6 -128°; C2-C5-O6-C7 -158°; C5-O6-C7-C8 -176°", "delta_e_kcal_per_mol": 1.02}
{"conformer": "5", "shape": "C1-C2-C3-Cl4 0°; C1-C2-C5-O6 -123°; C2-C5-O6-C7 71°; C5-O6-C7-C8 -168°", "delta_e_kcal_per_mol": 1.76}

CP(C)/C(=C/Cl)Sc1nccnn1

{"conformer": "1", "shape": "C1-P2-C4-C5 131°; P2-C4-S7-C8 -104°; C4-S7-C8-N9 -177°", "delta_e_kcal_per_mol": 0.00}
{"conformer": "2", "shape": "C1-P2-C4-C5 -131°; P2-C4-S7-C8 108°; C4-S7-C8-N9 -3°", "delta_e_kcal_per_mol": 0.29}
{"conformer": "3", "shape": "C1-P2-C4-C5 72°; P2-C4-S7-C8 83°; C4-S7-C8-N9 -178°", "delta_e_kcal_per_mol": 2.95}

CP(C)/C(=C\Cl)Sc1nccnn1

{"conformer": "1", "shape": "C1-P2-C4-C5 177°; P2-C4-S7-C8 83°; C4-S7-C8-N9 -180°", "delta_e_kcal_per_mol": 0.00}
{"conformer": "2", "shape": "C1-P2-C4-C5 80°; P2-C4-S7-C8 -74°; C4-S7-C8-N9 -3°", "delta_e_kcal_per_mol": 0.66}
{"conformer": "3", "shape": "C1-P2-C4-C5 -73°; P2-C4-S7-C8 -83°; C4-S7-C8-N9 -4°", "delta_e_kcal_per_mol": 0.87}
{"conformer": "4", "shape": "C1-P2-C4-C5 -154°; P2-C4-S7-C8 -86°; C4-S7-C8-N9 -7°", "delta_e_kcal_per_mol": 0.92}
{"conformer": "5", "shape": "C1-P2-C4-C5 54°; P2-C4-S7-C8 -60°; C4-S7-C8-N9 171°", "delta_e_kcal_per_mol": 1.47}